Conformers, calculated (gas phase, atoms numbered as in the SMILES, hydrogens last, ±0.4 kJ/mol)

C=CCc1nc(N)c(C(C)=O)nc1NC(=O)C1CCCCC1:

{"conformer": "1", "shape": "C1-C2-C3-C4 115°; C2-C3-C4-N5 -106°; N5-C6-N7-H28 174°; C6-C8-C9-C10 179°; N12-C13-N14-C15 -117°; C15 on C17 equatorial; hydrogen bond N7-H···O11 1.95 Å", "energy_above_the_lowest_kj_per_mol": 0.0}
{"conformer": "2", "shape": "C1-C2-C3-C4 119°; C2-C3-C4-N5 53°; N5-C6-N7-H28 3°; C6-C8-C9-C10 180°; N12-C13-N14-C15 -121°; C15 on C17 equatorial; hydrogen bond N7-H···O11 1.95 Å", "energy_above_the_lowest_kj_per_mol": 2.0}
{"conformer": "3", "shape": "C1-C2-C3-C4 8°; C2-C3-C4-N5 -101°; N5-C6-N7-H28 3°; C6-C8-C9-C10 179°; N12-C13-N14-C15 56°; C15 on C17 equatorial; hydrogen bond N7-H···O11 1.94 Å", "energy_above_the_lowest_kj_per_mol": 4.2}
{"conformer": "4", "shape": "C1-C2-C3-C4 -7°; C2-C3-C4-N5 103°; N5-C6-N7-H28 -173°; C6-C8-C9-C10 -179°; N12-C13-N14-C15 119°; C15 on C17 equatorial; hydrogen bond N7-H···O11 1.95 Å", "energy_above_the_lowest_kj_per_mol": 4.8}
{"conformer": "5", "shape": "C1-C2-C3-C4 -7°; C2-C3-C4-N5 108°; N5-C6-N7-H28 6°; C6-C8-C9-C10 178°; N12-C13-N14-C15 60°; C15 on C17 equatorial; hydrogen bond N7-H···O11 1.95 Å", "energy_above_the_lowest_kj_per_mol": 8.4}

C=CCc1nnc(N(C)C/C(F)=N/[C@@H]2O[C@@]2(S)NN)o1:

{"conformer": "1", "shape": "C1-C2-C3-C4 123°; C2-C3-C4-N5 122°; N6-C7-N8-C9 -11°; C7-N8-C10-C11 63°; N8-C10-C11-F12 -178°", "energy_above_the_lowest_kj_per_mol": 0.0}
{"conformer": "2", "shape": "C1-C2-C3-C4 128°; C2-C3-C4-N5 -2°; N6-C7-N8-C9 -157°; C7-N8-C10-C11 -61°; N8-C10-C11-F12 -43°", "energy_above_the_lowest_kj_per_mol": 21.3}
{"conformer": "3", "shape": "C1-C2-C3-C4 104°; C2-C3-C4-N5 105°; N6-C7-N8-C9 -12°; C7-N8-C10-C11 55°; N8-C10-C11-F12 48°", "energy_above_the_lowest_kj_per_mol": 22.6}
{"conformer": "4", "shape": "C1-C2-C3-C4 -7°; C2-C3-C4-N5 108°; N6-C7-N8-C9 155°; C7-N8-C10-C11 62°; N8-C10-C11-F12 23°", "energy_above_the_lowest_kj_per_mol": 23.0}
{"conformer": "5", "shape": "C1-C2-C3-C4 118°; C2-C3-C4-N5 -118°; N6-C7-N8-C9 152°; C7-N8-C10-C11 -147°; N8-C10-C11-F12 64°", "energy_above_the_lowest_kj_per_mol": 23.0}

C=CCc1nnc(N(C)C/C(F)=N/[C@@H]2O[C@]2(S)NN)o1:

{"conformer": "1", "shape": "C1-C2-C3-C4 7°; C2-C3-C4-N5 -100°; N6-C7-N8-C9 161°; C7-N8-C10-C11 63°; N8-C10-C11-F12 -176°; hydrogen bond N18-H···N6 2.22 Å", "energy_above_the_lowest_kj_per_mol": 0.0}
{"conformer": "2", "shape": "C1-C2-C3-C4 19°; C2-C3-C4-N5 -105°; N6-C7-N8-C9 160°; C7-N8-C10-C11 73°; N8-C10-C11-F12 -174°; hydrogen bond N18-H···N13 2.29 Å", "energy_above_the_lowest_kj_per_mol": 7.0}
{"conformer": "3", "shape": "C1-C2-C3-C4 124°; C2-C3-C4-N5 -3°; N6-C7-N8-C9 -15°; C7-N8-C10-C11 62°; N8-C10-C11-F12 179°", "energy_above_the_lowest_kj_per_mol": 11.2}
{"conformer": "4", "shape": "C1-C2-C3-C4 -121°; C2-C3-C4-N5 -120°; N6-C7-N8-C9 -11°; C7-N8-C10-C11 84°; N8-C10-C11-F12 -54°; hydrogen bond N18-H···N13 2.30 Å", "energy_above_the_lowest_kj_per_mol": 16.9}
{"conformer": "5", "shape": "C1-C2-C3-C4 121°; C2-C3-C4-N5 115°; N6-C7-N8-C9 156°; C7-N8-C10-C11 -67°; N8-C10-C11-F12 -48°; hydrogen bond N18-H···N6 2.26 Å", "energy_above_the_lowest_kj_per_mol": 19.1}

C=CCc1nnc(N(C)C/C(F)=N\[C@@H]2O[C@]2(S)NN)o1:

{"conformer": "1", "shape": "C1-C2-C3-C4 -23°; C2-C3-C4-N5 82°; N6-C7-N8-C9 151°; C7-N8-C10-C11 -68°; N8-C10-C11-F12 145°", "energy_above_the_lowest_kj_per_mol": 0.0}
{"conformer": "2", "shape": "C1-C2-C3-C4 120°; C2-C3-C4-N5 106°; N6-C7-N8-C9 8°; C7-N8-C10-C11 99°; N8-C10-C11-F12 131°", "energy_above_the_lowest_kj_per_mol": 0.2}
{"conformer": "3", "shape": "C1-C2-C3-C4 118°; C2-C3-C4-N5 114°; N6-C7-N8-C9 -152°; C7-N8-C10-C11 67°; N8-C10-C11-F12 25°; hydrogen bond N19-H···N6 2.12 Å", "energy_above_the_lowest_kj_per_mol": 11.6}
{"conformer": "4", "shape": "C1-C2-C3-C4 -120°; C2-C3-C4-N5 -116°; N6-C7-N8-C9 12°; C7-N8-C10-C11 149°; N8-C10-C11-F12 130°", "energy_above_the_lowest_kj_per_mol": 15.1}
{"conformer": "5", "shape": "C1-C2-C3-C4 119°; C2-C3-C4-N5 115°; N6-C7-N8-C9 14°; C7-N8-C10-C11 -71°; N8-C10-C11-F12 10°", "energy_above_the_lowest_kj_per_mol": 17.0}

C=CCc1nnon1:

{"conformer": "1", "shape": "C1-C2-C3-C4 -115°; C2-C3-C4-N5 74°", "energy_above_the_lowest_kj_per_mol": 0.0}
{"conformer": "2", "shape": "C1-C2-C3-C4 7°; C2-C3-C4-N5 78°", "energy_above_the_lowest_kj_per_mol": 0.6}

C=CCc1nsc2cc(C)c([C@@H](Cc3nnns3)C(C)=O)cc12:

{"conformer": "1", "shape": "C1-C2-C3-C4 119°; C2-C3-C4-N5 107°; C9-C11-C12-C13 110°; C11-C12-C13-C14 -58°; C12-C13-C14-N15 -77°", "energy_above_the_lowest_kj_per_mol": 0.0}
{"conformer": "2", "shape": "C1-C2-C3-C4 119°; C2-C3-C4-N5 107°; C9-C11-C12-C13 96°; C11-C12-C13-C14 -172°; C12-C13-C14-N15 61°", "energy_above_the_lowest_kj_per_mol": 1.8}
{"conformer": "3", "shape": "C1-C2-C3-C4 119°; C2-C3-C4-N5 108°; C9-C11-C12-C13 98°; C11-C12-C13-C14 -173°; C12-C13-C14-N15 44°", "energy_above_the_lowest_kj_per_mol": 1.8}
{"conformer": "4", "shape": "C1-C2-C3-C4 121°; C2-C3-C4-N5 113°; C9-C11-C12-C13 90°; C11-C12-C13-C14 49°; C12-C13-C14-N15 -104°", "energy_above_the_lowest_kj_per_mol": 2.4}
{"conformer": "5", "shape": "C1-C2-C3-C4 8°; C2-C3-C4-N5 -108°; C9-C11-C12-C13 97°; C11-C12-C13-C14 -168°; C12-C13-C14-N15 94°", "energy_above_the_lowest_kj_per_mol": 3.8}